Calculated conformers (isolated molecules, atoms numbered as in the SMILES, hydrogens last, ±0.4 kJ/mol)

CP(C)[C@H](OC(=O)[C@H]1[C@@H](C(=O)O)C[C@]1(N)F)[N+](=O)[O-]

conformer	shape	relative energy (kJ/mol)
1	C1-P2-C4-O5 179°; P2-C4-O5-C6 159°; C4-O5-C6-O7 3°; O5-C6-C8-C9 -26°; C8-C9-C10-O11 127°	0.00
2	C1-P2-C4-O5 69°; P2-C4-O5-C6 106°; C4-O5-C6-O7 0°; O5-C6-C8-C9 42°; C8-C9-C10-O11 -130°; hydrogen bond O12-H···N15 1.82 Å; hydrogen bond N15-H···O7 2.28 Å	5.21
3	C1-P2-C4-O5 70°; P2-C4-O5-C6 140°; C4-O5-C6-O7 -6°; O5-C6-C8-C9 170°; C8-C9-C10-O11 127°	6.69
4	C1-P2-C4-O5 -43°; P2-C4-O5-C6 161°; C4-O5-C6-O7 2°; O5-C6-C8-C9 -26°; C8-C9-C10-O11 124°	6.82
5	C1-P2-C4-O5 175°; P2-C4-O5-C6 162°; C4-O5-C6-O7 3°; O5-C6-C8-C9 36°; C8-C9-C10-O11 56°	7.30

CC(C)c1nc(C(=O)Oc2cnco2)c(C(F)(F)F)o1

conformer	shape	relative energy (kJ/mol)
1	C1-C2-C4-N5 11°; N5-C6-C7-O8 -178°; C6-C7-O9-C10 179°; C7-O9-C10-C11 2°; C6-C15-C16-F17 -62°	0.00
2	C1-C2-C4-N5 -5°; N5-C6-C7-O8 180°; C6-C7-O9-C10 180°; C7-O9-C10-C11 1°; C6-C15-C16-F17 -178°	0.03
3	C1-C2-C4-N5 -117°; N5-C6-C7-O8 180°; C6-C7-O9-C10 -180°; C7-O9-C10-C11 -1°; C6-C15-C16-F17 -60°	0.94
4	C1-C2-C4-N5 113°; N5-C6-C7-O8 1°; C6-C7-O9-C10 179°; C7-O9-C10-C11 1°; C6-C15-C16-F17 179°	1.14
5	C1-C2-C4-N5 -119°; N5-C6-C7-O8 -6°; C6-C7-O9-C10 178°; C7-O9-C10-C11 -1°; C6-C15-C16-F17 -57°	2.29

CP(C)c1cc(S(=O)(=O)c2nc(C(F)F)cc(Cl)c2Br)on1

conformer	shape	relative energy (kJ/mol)
1	C1-P2-C4-C5 -67°; C5-C6-S7-O8 -141°; C6-S7-C10-N11 0°; N11-C12-C13-F14 -81°	0.00
2	C1-P2-C4-C5 66°; C5-C6-S7-O8 144°; C6-S7-C10-N11 -1°; N11-C12-C13-F14 78°	0.05
3	C1-P2-C4-C5 65°; C5-C6-S7-O8 -139°; C6-S7-C10-N11 -3°; N11-C12-C13-F14 149°	0.36
4	C1-P2-C4-C5 -173°; C5-C6-S7-O8 5°; C6-S7-C10-N11 1°; N11-C12-C13-F14 98°	0.49